Calculated isomers of C13H15N (gas phase, 298.15 K, from a machine-learned potential, ±0.2 kcal/mol)

{"isomer": "N#CC[C@H]1CC[C@@H](c2ccccc2)C1", "relative_enthalpy_kcal_per_mol": 0.1}
{"isomer": "N#CC[C@H]1CC[C@H](c2ccccc2)C1", "relative_enthalpy_kcal_per_mol": 0.0}